# Conformers of C#CC/N=C\C=C\c1ccc(Cl)cc1 (calculated, gas phase, atoms numbered as in the SMILES, hydrogens last, machine-learned potential, ±0.1 kcal/mol)

conformer	shape	ΔE (kcal/mol)
1	C2-C3-N4-C5 70°; N4-C5-C6-C7 -180°; C6-C7-C8-C9 -6°	0.00
2	C2-C3-N4-C5 173°; N4-C5-C6-C7 -178°; C6-C7-C8-C9 5°	1.38
3	C2-C3-N4-C5 98°; N4-C5-C6-C7 -41°; C6-C7-C8-C9 -6°	3.18